# Computed conformers (gas phase, atoms numbered as in the SMILES, hydrogens last, from a machine-learned potential, ±0.4 kJ/mol)

## N#CCCC[C@@H](Br)Oc1ccccc1

conformer: shape, relative energy (kJ/mol)
1: C2-C3-C4-C5 -59°; C3-C4-C5-C6 -175°; C4-C5-C6-Br7 -65°; C5-C6-O8-C9 162°; C6-O8-C9-C10 6°, 0.00
2: C2-C3-C4-C5 -61°; C3-C4-C5-C6 -177°; C4-C5-C6-Br7 175°; C5-C6-O8-C9 162°; C6-O8-C9-C10 -172°, 1.78
3: C2-C3-C4-C5 56°; C3-C4-C5-C6 65°; C4-C5-C6-Br7 165°; C5-C6-O8-C9 161°; C6-O8-C9-C10 8°, 2.24
4: C2-C3-C4-C5 68°; C3-C4-C5-C6 -79°; C4-C5-C6-Br7 180°; C5-C6-O8-C9 172°; C6-O8-C9-C10 125°, 2.30
5: C2-C3-C4-C5 173°; C3-C4-C5-C6 69°; C4-C5-C6-Br7 167°; C5-C6-O8-C9 161°; C6-O8-C9-C10 8°, 3.89

## ONc1ncncc1COc1ccc2ccccc2c1

1: H21-O1-N2-C3 7°; O1-N2-C3-N4 -12°; C7-C8-C9-O10 123°; C8-C9-O10-C11 179°; C9-O10-C11-C12 -180°; hydrogen bond O1-H···N4 1.93 Å, 0.00
2: H21-O1-N2-C3 -100°; O1-N2-C3-N4 -144°; C7-C8-C9-O10 -133°; C8-C9-O10-C11 69°; C9-O10-C11-C12 -176°, 5.60
3: H21-O1-N2-C3 -100°; O1-N2-C3-N4 -144°; C7-C8-C9-O10 -133°; C8-C9-O10-C11 72°; C9-O10-C11-C12 -178°, 5.62
4: H21-O1-N2-C3 -6°; O1-N2-C3-N4 11°; C7-C8-C9-O10 -124°; C8-C9-O10-C11 -180°; C9-O10-C11-C12 1°; hydrogen bond O1-H···N4 1.93 Å, 6.64
5: H21-O1-N2-C3 107°; O1-N2-C3-N4 148°; C7-C8-C9-O10 122°; C8-C9-O10-C11 178°; C9-O10-C11-C12 -179°, 7.60